Bond dissociation enthalpies (calculated, gas phase, 298.15 K, machine-learned potential, ±2 kJ/mol):

N#Cc1ccc(C=CC(=O)O)cc1:

bond	radicals formed	bond dissociation enthalpy (kJ/mol)
C-C	[C]#N + O=C(O)C=Cc1cc[c]cc1	557.6
C-C	N#Cc1cc[c]cc1 + [CH]=CC(=O)O	495.9
C-C	[CH]=Cc1ccc(C#N)cc1 + O=[C]O	438.6
C-O	N#Cc1ccc(C=C[C]=O)cc1 + [OH]	456.4
C-H	N#Cc1[c]cc(C=CC(=O)O)cc1 + [H]	479.6
C-H	N#Cc1c[c]c(C=CC(=O)O)cc1 + [H]	472.6
C-H	N#Cc1ccc([C]=CC(=O)O)cc1 + [H]	437.6
C-H	N#Cc1ccc(C=[C]C(=O)O)cc1 + [H]	470.8
O-H	N#Cc1ccc(C=CC([O])=O)cc1 + [H]	461.1

CCc1cnc(Cl)nc1:

bond	radicals formed	bond dissociation enthalpy (kJ/mol)
C-C	[CH3] + [CH2]c1cnc(Cl)nc1	328.3
C-C	[CH2]C + Clc1nc[c]cn1	441.5
C-Cl	CCc1cn[c]nc1 + [Cl]	391.9
C-H	[CH2]Cc1cnc(Cl)nc1 + [H]	426.5
C-H	C[CH]c1cnc(Cl)nc1 + [H]	368.2
C-H	CCc1[c]nc(Cl)nc1 + [H]	447.3

C#Cc1cc(N)[nH]n1:

bond	radicals formed	bond dissociation enthalpy (kJ/mol)
C-C	[C]#C + Nc1c[c]n[nH]1	597.8
C-N	C#Cc1c[c][nH]n1 + [NH2]	456.1
C-H	[C]#Cc1cc(N)[nH]n1 + [H]	545.0
C-H	C#Cc1[c]c(N)[nH]n1 + [H]	508.1
N-H	C#Cc1cc([NH])[nH]n1 + [H]	354.5
N-H	C#CC1=N[N]C(N)=C1 + [H]	372.8

CS(=O)c1ccc(S)[nH]1:

bond	radicals formed	bond dissociation enthalpy (kJ/mol)
C-S	[CH3] + O=[S]c1ccc(S)[nH]1	209.6
C-S	C[S]=O + Sc1cc[c][nH]1	303.6
C-S	CS(=O)c1cc[c][nH]1 + [SH]	397.9
C-H	[CH2]S(=O)c1ccc(S)[nH]1 + [H]	430.9
C-H	CS(=O)c1[c]cc(S)[nH]1 + [H]	500.6
C-H	CS(=O)c1c[c]c(S)[nH]1 + [H]	501.1
S-H	CS(=O)c1ccc([S])[nH]1 + [H]	303.8
N-H	CS(=O)C1=CC=C(S)[N]1 + [H]	363.9

COc1ccc(Cc2cnsc2)cc1O[Si](C)(C)C:

bond	radicals formed	bond dissociation enthalpy (kJ/mol)
C-O	[CH3] + C[Si](C)(C)Oc1cc(Cc2cnsc2)ccc1[O]	242.4
C-O	C[O] + C[Si](C)(C)Oc1[c]ccc(Cc2cnsc2)c1	423.8
C-C	COc1cc[c]cc1O[Si](C)(C)C + [CH2]c1cnsc1	388.6
C-C	[CH2]c1ccc(OC)c(O[Si](C)(C)C)c1 + [c]1cnsc1	395.5
C-O	COc1[c]cc(Cc2cnsc2)cc1 + C[Si](C)(C)[O]	470.6
O-Si	COc1ccc(Cc2cnsc2)cc1[O] + C[Si](C)C	419.6
C-Si	COc1ccc(Cc2cnsc2)cc1O[Si](C)C + [CH3]	394.2
C-H	[CH2]Oc1ccc(Cc2cnsc2)cc1O[Si](C)(C)C + [H]	408.3
C-H	COc1[c]cc(Cc2cnsc2)cc1O[Si](C)(C)C + [H]	470.2
C-H	COc1c[c]c(Cc2cnsc2)cc1O[Si](C)(C)C + [H]	473.6
C-H	COc1ccc([CH]c2cnsc2)cc1O[Si](C)(C)C + [H]	343.5
C-H	COc1ccc(Cc2[c]nsc2)cc1O[Si](C)(C)C + [H]	461.3
C-H	COc1ccc(Cc2[c]snc2)cc1O[Si](C)(C)C + [H]	489.9
C-H	COc1ccc(Cc2cnsc2)[c]c1O[Si](C)(C)C + [H]	477.7
C-H	[CH2][Si](C)(C)Oc1cc(Cc2cnsc2)ccc1OC + [H]	424.1

C#Cc1coc(S(C)(=O)=O)n1:

bond	radicals formed	bond dissociation enthalpy (kJ/mol)
C-C	[C]#C + CS(=O)(=O)c1n[c]co1	607.3
C-S	C#Cc1co[c]n1 + C[S](=O)=O	337.4
C-S	C#Cc1coc([S](=O)=O)n1 + [CH3]	320.6
C-H	[C]#Cc1coc(S(C)(=O)=O)n1 + [H]	552.3
C-H	C#Cc1[c]oc(S(C)(=O)=O)n1 + [H]	514.0
C-H	C#Cc1coc(S([CH2])(=O)=O)n1 + [H]	440.4